Reaction enthalpies from bond strengths, calculated (gas phase, 298.15 K, bond dissociation enthalpies in kcal/mol, ±0.6 kcal/mol)

CC(=O)OC(O)=CC(=O)CCc1ccccc1 + hydrogen ([H][H]) → benzene (c1ccccc1) + CCC(=O)C=C(O)OC(C)=O
Broken: C-C in CC(=O)OC(O)=CC(=O)CCc1ccccc1 103.4, H-H in hydrogen ([H][H]) 104.1
Formed: C-H in benzene (c1ccccc1) 112.6, C-H in CCC(=O)C=C(O)OC(C)=O 101.7
ΔH = 207.5 - 214.3 = -6.8 kcal/mol

CC(C)(C)CC(=O)C=C(O)C(F)F + hydrogen sulfide (S) → CC(C)(C)CS + O=CC=C(O)C(F)F
Broken: C-C in CC(C)(C)CC(=O)C=C(O)C(F)F 89.4, S-H in hydrogen sulfide (S) 90.9
Formed: C-S in CC(C)(C)CS 75.5, C-H in O=CC=C(O)C(F)F 94.1
ΔH = 180.3 - 169.6 = 10.7 kcal/mol